Conformers (calculated, gas phase, atoms numbered as in the SMILES, hydrogens last, from a machine-learned potential, ±0.004 eV):

CS(=O)(=O)c1cc(-c2ccccc2)no1:

| conformer | shape | relative energy (eV) |
| --- | --- | --- |
| 1 | C1-S2-C5-C6 118°; C6-C7-C8-C9 170° | 0.000 |
| 2 | C1-S2-C5-C6 -180°; C6-C7-C8-C9 180° | 0.085 |

C[Si](C)(C)[C@H]1CCCC[C@H]1NC(=O)Nc1ccccc1:

| conformer | shape | relative energy (eV) |
| --- | --- | --- |
| 1 | C1-Si2-C5-C6 76°; C9-C10-N11-C12 -93°; C10-N11-C12-O13 -2°; N11-C12-N14-C15 11°; C12-N14-C15-C16 118°; Si2 on C5 equatorial; N11 on C10 axial | 0.000 |
| 2 | C1-Si2-C5-C6 73°; C9-C10-N11-C12 -81°; C10-N11-C12-O13 -11°; N11-C12-N14-C15 177°; C12-N14-C15-C16 -173°; Si2 on C5 equatorial; N11 on C10 axial | 0.051 |
| 3 | C1-Si2-C5-C6 59°; C9-C10-N11-C12 -129°; C10-N11-C12-O13 5°; N11-C12-N14-C15 180°; C12-N14-C15-C16 161°; Si2 on C5 equatorial; N11 on C10 axial | 0.062 |
| 4 | C1-Si2-C5-C6 -92°; C9-C10-N11-C12 -159°; C10-N11-C12-O13 -5°; N11-C12-N14-C15 -9°; C12-N14-C15-C16 -126°; Si2 on C5 axial; N11 on C10 equatorial | 0.081 |
| 5 | C1-Si2-C5-C6 147°; C9-C10-N11-C12 -164°; C10-N11-C12-O13 8°; N11-C12-N14-C15 -178°; C12-N14-C15-C16 166°; Si2 on C5 axial; N11 on C10 equatorial | 0.121 |

C=C(C)CC(=O)OC(=O)CCCO:

| conformer | shape | relative energy (eV) |
| --- | --- | --- |
| 1 | C1-C2-C4-C5 -118°; C2-C4-C5-O6 -131°; C4-C5-O7-C8 49°; C5-O7-C8-O9 18°; O7-C8-C10-C11 -169° | 0.000 |
| 2 | C1-C2-C4-C5 -110°; C2-C4-C5-O6 -97°; C4-C5-O7-C8 -162°; C5-O7-C8-O9 -147°; O7-C8-C10-C11 153° | 0.011 |
| 3 | C1-C2-C4-C5 -118°; C2-C4-C5-O6 -129°; C4-C5-O7-C8 48°; C5-O7-C8-O9 18°; O7-C8-C10-C11 -64° | 0.017 |
| 4 | C1-C2-C4-C5 -117°; C2-C4-C5-O6 -131°; C4-C5-O7-C8 49°; C5-O7-C8-O9 17°; O7-C8-C10-C11 -179° | 0.022 |
| 5 | C1-C2-C4-C5 115°; C2-C4-C5-O6 -14°; C4-C5-O7-C8 -171°; C5-O7-C8-O9 -137°; O7-C8-C10-C11 -116° | 0.030 |